# Conformers, computed (isolated molecules, atoms numbered as in the SMILES, hydrogens last, ±0.004 eV)

## COCC(=O)[C@@H](C)O

conformer: shape, ΔE (eV)
- 1: C1-O2-C3-C4 -179°; O2-C3-C4-O5 -158°; C3-C4-C6-C7 63°; C4-C6-O8-H18 -8°; hydrogen bond O8-H···O5 2.01 Å, 0.000
- 2: C1-O2-C3-C4 77°; O2-C3-C4-O5 -152°; C3-C4-C6-C7 60°; C4-C6-O8-H18 -6°; hydrogen bond O8-H···O5 2.01 Å, 0.011
- 3: C1-O2-C3-C4 78°; O2-C3-C4-O5 -11°; C3-C4-C6-C7 53°; C4-C6-O8-H18 8°; hydrogen bond O8-H···O5 2.00 Å, 0.061
- 4: C1-O2-C3-C4 180°; O2-C3-C4-O5 160°; C3-C4-C6-C7 -165°; C4-C6-O8-H18 65°; hydrogen bond O8-H···O2 2.01 Å, 0.071

## C=C[C@@H](OC/C=C/C(=C)C)c1ccncc1

- 1: C1-C2-C3-O4 -1°; C2-C3-O4-C5 -175°; C3-O4-C5-C6 62°; O4-C5-C6-C7 -121°; C6-C7-C8-C9 180°, 0.000
- 2: C1-C2-C3-O4 120°; C2-C3-O4-C5 -71°; C3-O4-C5-C6 -69°; O4-C5-C6-C7 121°; C6-C7-C8-C9 180°, 0.002
- 3: C1-C2-C3-O4 1°; C2-C3-O4-C5 -150°; C3-O4-C5-C6 -62°; O4-C5-C6-C7 117°; C6-C7-C8-C9 179°, 0.010
- 4: C1-C2-C3-O4 121°; C2-C3-O4-C5 -77°; C3-O4-C5-C6 -79°; O4-C5-C6-C7 -9°; C6-C7-C8-C9 -179°, 0.025
- 5: C1-C2-C3-O4 1°; C2-C3-O4-C5 -166°; C3-O4-C5-C6 -175°; O4-C5-C6-C7 6°; C6-C7-C8-C9 -179°, 0.043

## C=C[C@@H](OC/C=C\C(=C)C)c1ccncc1

- 1: C1-C2-C3-O4 0°; C2-C3-O4-C5 -176°; C3-O4-C5-C6 65°; O4-C5-C6-C7 -134°; C6-C7-C8-C9 -45°, 0.000
- 2: C1-C2-C3-O4 -132°; C2-C3-O4-C5 -172°; C3-O4-C5-C6 64°; O4-C5-C6-C7 -132°; C6-C7-C8-C9 -47°, 0.008
- 3: C1-C2-C3-O4 117°; C2-C3-O4-C5 -71°; C3-O4-C5-C6 -71°; O4-C5-C6-C7 133°; C6-C7-C8-C9 45°, 0.009
- 4: C1-C2-C3-O4 119°; C2-C3-O4-C5 -74°; C3-O4-C5-C6 -76°; O4-C5-C6-C7 124°; C6-C7-C8-C9 47°, 0.017
- 5: C1-C2-C3-O4 121°; C2-C3-O4-C5 -71°; C3-O4-C5-C6 -178°; O4-C5-C6-C7 144°; C6-C7-C8-C9 42°, 0.038